## Effects of one substituent (computed, gas phase, 298.15 K, ±2 kJ/mol)

### Bond dissociation enthalpy

substituent	molecule	product	bond dissociation enthalpy (kJ/mol)
phenyl	CC(=O)c1ccc(-c2ccccc2)nn1	CC(=O)c1c[c]c(-c2ccccc2)nn1 + [H]	461
vinyl	C=Cc1ccc(C(C)=O)nn1	C=Cc1[c]cc(C(C)=O)nn1 + [H]	462
isopropyl	CC(=O)c1ccc(C(C)C)nn1	CC(=O)c1c[c]c(C(C)C)nn1 + [H]	463
amino	CC(=O)c1ccc(N)nn1	CC(=O)c1c[c]c(N)nn1 + [H]	464
methyl	CC(=O)c1ccc(C)nn1	CC(=O)c1c[c]c(C)nn1 + [H]	464
ethyl	CCc1ccc(C(C)=O)nn1	CCc1[c]cc(C(C)=O)nn1 + [H]	465
cyclopropyl	CC(=O)c1ccc(C2CC2)nn1	CC(=O)c1c[c]c(C2CC2)nn1 + [H]	466
benzyl	CC(=O)c1ccc(Cc2ccccc2)nn1	CC(=O)c1c[c]c(Cc2ccccc2)nn1 + [H]	467
H	CC(=O)c1cccnn1	CC(=O)c1c[c]cnn1 + [H]	467
mercapto	CC(=O)c1ccc(S)nn1	CC(=O)c1c[c]c(S)nn1 + [H]	468
ethynyl	C#Cc1ccc(C(C)=O)nn1	C#Cc1[c]cc(C(C)=O)nn1 + [H]	470
acetoxy	CC(=O)Oc1ccc(C(C)=O)nn1	CC(=O)Oc1[c]cc(C(C)=O)nn1 + [H]	471
acetamido	CC(=O)Nc1ccc(C(C)=O)nn1	CC(=O)Nc1[c]cc(C(C)=O)nn1 + [H]	472
chloro	CC(=O)c1ccc(Cl)nn1	CC(=O)c1c[c]c(Cl)nn1 + [H]	473
cyano	CC(=O)c1ccc(C#N)nn1	CC(=O)c1c[c]c(C#N)nn1 + [H]	473
trifluoromethyl	CC(=O)c1ccc(C(F)(F)F)nn1	CC(=O)c1c[c]c(C(F)(F)F)nn1 + [H]	473
hydroxy	CC(=O)c1ccc(O)nn1	CC(=O)c1c[c]c(O)nn1 + [H]	474
formyl	CC(=O)c1ccc(C=O)nn1	CC(=O)c1c[c]c(C=O)nn1 + [H]	477
carbamoyl	CC(=O)c1ccc(C(N)=O)nn1	CC(=O)c1c[c]c(C(N)=O)nn1 + [H]	480
carboxy	CC(=O)c1ccc(C(=O)O)nn1	CC(=O)c1c[c]c(C(=O)O)nn1 + [H]	481

### Deprotonation enthalpy

substituent	molecule	product	deprotonation enthalpy (kJ/mol)
hydroxymethyl	[N-]=[N+]=CCC(O)CCO	[N-]=[N+]=CCC([O-])CCO	1472
hydroxy	[N-]=[N+]=CCC(O)CO	[N-]=[N+]=CCC([O-])CO	1486
trifluoromethyl	[N-]=[N+]=CCC(O)CC(F)(F)F	[N-]=[N+]=CCC([O-])CC(F)(F)F	1495
fluoro	[N-]=[N+]=CCC(O)CF	[N-]=[N+]=CCC([O-])CF	1503
tert-butyl	CC(C)(C)CC(O)CC=[N+]=[N-]	CC(C)(C)CC([O-])CC=[N+]=[N-]	1517
H	CC(O)CC=[N+]=[N-]	CC([O-])CC=[N+]=[N-]	1534
ethyl	CCCC(O)CC=[N+]=[N-]	CCCC([O-])CC=[N+]=[N-]	1534

### Oxime formation with NO

substituent	molecule	product	reaction enthalpy (kJ/mol)
trifluoromethyl	CS(=O)(=O)CC(=O)CC(F)(F)F	CS(=O)(=O)CC(CC(F)(F)F)=NO + O	-58
chloro	CS(=O)(=O)CC(=O)CCl	CS(=O)(=O)CC(CCl)=NO + O	-58
trifluoromethoxy	CS(=O)(=O)CC(=O)COC(F)(F)F	CS(=O)(=O)CC(COC(F)(F)F)=NO + O	-57
methylsulfonyl	CS(=O)(=O)CC(=O)CS(C)(=O)=O	CS(=O)(=O)CC(CS(C)(=O)=O)=NO + O	-57
methoxycarbonyl	COC(=O)CC(=O)CS(C)(=O)=O	COC(=O)CC(CS(C)(=O)=O)=NO + O	-56
cyano	CS(=O)(=O)CC(=O)CC#N	CS(=O)(=O)CC(CC#N)=NO + O	-55
vinyl	C=CCC(=O)CS(C)(=O)=O	C=CCC(CS(C)(=O)=O)=NO + O	-54
mercapto	CS(=O)(=O)CC(=O)CS	CS(=O)(=O)CC(CS)=NO + O	-53
carbamoyl	CS(=O)(=O)CC(=O)CC(N)=O	CS(=O)(=O)CC(CC(N)=O)=NO + O	-53
hydroxy	CS(=O)(=O)CC(=O)CO	CS(=O)(=O)CC(CO)=NO + O	-52
methylthio	CSCC(=O)CS(C)(=O)=O	CSCC(CS(C)(=O)=O)=NO + O	-52
acetamido	CC(=O)NCC(=O)CS(C)(=O)=O	CC(=O)NCC(CS(C)(=O)=O)=NO + O	-51
amino	CS(=O)(=O)CC(=O)CN	CS(=O)(=O)CC(CN)=NO + O	-51
methoxy	COCC(=O)CS(C)(=O)=O	COCC(CS(C)(=O)=O)=NO + O	-51
ethynyl	C#CCC(=O)CS(C)(=O)=O	C#CCC(CS(C)(=O)=O)=NO + O	-49
isopropyl	CC(C)CC(=O)CS(C)(=O)=O	CC(C)CC(CS(C)(=O)=O)=NO + O	-49
tert-butyl	CC(C)(C)CC(=O)CS(C)(=O)=O	CC(C)(C)CC(CS(C)(=O)=O)=NO + O	-48
acetoxy	CC(=O)OCC(=O)CS(C)(=O)=O	CC(=O)OCC(CS(C)(=O)=O)=NO + O	-47
hydroxymethyl	CS(=O)(=O)CC(=O)CCO	CS(=O)(=O)CC(CCO)=NO + O	-46
methyl	CCC(=O)CS(C)(=O)=O	CCC(CS(C)(=O)=O)=NO + O	-44